**Computed conformers (gas phase, atoms numbered as in the SMILES, hydrogens last, ±0.004 eV)**

**CC(=O)[C@H]1C[C@@H](NN)[C@](O)(O[C@](C#N)(CO)[C@H]2COC[C@H](C)C2)C1**

conformer	shape	energy above the lowest (eV)
1	C1-C2-C4-C5 87°; C5-C6-N7-N8 -175°; C6-N7-N8-H33 6°; C6-C9-O10-H35 109°; C6-C9-O11-C12 161°; C12 on C17 axial; C22 on C21 equatorial; hydrogen bond N8-H···O11 2.25 Å; hydrogen bond O10-H···O3 1.90 Å	0.000
2	C1-C2-C4-C5 148°; C5-C6-N7-N8 -81°; C6-N7-N8-H33 88°; C6-C9-O10-H35 22°; C6-C9-O11-C12 -169°; C12 on C17 axial; C22 on C21 equatorial; hydrogen bond N7-H···O3 2.24 Å; hydrogen bond O16-H···O10 1.89 Å	0.043
3	C1-C2-C4-C5 -164°; C5-C6-N7-N8 53°; C6-N7-N8-H33 -80°; C6-C9-O10-H35 -21°; C6-C9-O11-C12 146°	0.124
4	C1-C2-C4-C5 91°; C5-C6-N7-N8 -51°; C6-N7-N8-H33 -36°; C6-C9-O10-H35 24°; C6-C9-O11-C12 79°; C12 on C17 axial; C22 on C21 equatorial; hydrogen bond N7-H···N14 2.29 Å	0.233
5	C1-C2-C4-C5 152°; C5-C6-N7-N8 -82°; C6-N7-N8-H33 -77°; C6-C9-O10-H35 22°; C6-C9-O11-C12 -166°; C12 on C17 equatorial; C22 on C21 axial	0.301

**COc1cccc(/C=C/CC2CC2)c1**

conformer	shape	energy above the lowest (eV)
1	C1-O2-C3-C4 -1°; C6-C7-C8-C9 8°; C8-C9-C10-C11 120°; C9-C10-C11-C12 152°	0.000
2	C1-O2-C3-C4 1°; C6-C7-C8-C9 -167°; C8-C9-C10-C11 121°; C9-C10-C11-C12 152°	0.005
3	C1-O2-C3-C4 -180°; C6-C7-C8-C9 -14°; C8-C9-C10-C11 -120°; C9-C10-C11-C12 -82°	0.007
4	C1-O2-C3-C4 1°; C6-C7-C8-C9 -162°; C8-C9-C10-C11 6°; C9-C10-C11-C12 -154°	0.014
5	C1-O2-C3-C4 -180°; C6-C7-C8-C9 -19°; C8-C9-C10-C11 2°; C9-C10-C11-C12 -83°	0.018

**COc1cccc(/C=C\CC2CC2)c1**

conformer	shape	energy above the lowest (eV)
1	C1-O2-C3-C4 179°; C6-C7-C8-C9 -140°; C8-C9-C10-C11 -110°; C9-C10-C11-C12 -84°	0.000
2	C1-O2-C3-C4 -179°; C6-C7-C8-C9 -140°; C8-C9-C10-C11 134°; C9-C10-C11-C12 154°	0.007
3	C1-O2-C3-C4 -178°; C6-C7-C8-C9 -41°; C8-C9-C10-C11 -136°; C9-C10-C11-C12 -84°	0.009
4	C1-O2-C3-C4 -1°; C6-C7-C8-C9 -140°; C8-C9-C10-C11 132°; C9-C10-C11-C12 82°	0.010
5	C1-O2-C3-C4 1°; C6-C7-C8-C9 -139°; C8-C9-C10-C11 -111°; C9-C10-C11-C12 -153°	0.011

**CN(C)c1nnsc1NO**

conformer	shape	energy above the lowest (eV)
1	C1-N2-C4-N5 -25°; S7-C8-N9-O10 31°; C8-N9-O10-H18 -126°	0.000
2	C1-N2-C4-N5 -36°; S7-C8-N9-O10 137°; C8-N9-O10-H18 52°	0.092
3	C1-N2-C4-N5 -68°; S7-C8-N9-O10 -145°; C8-N9-O10-H18 -51°	0.093
4	C1-N2-C4-N5 24°; S7-C8-N9-O10 -30°; C8-N9-O10-H18 -56°	0.114